**Conformers, computed (isolated molecules, atoms numbered as in the SMILES, hydrogens last, from a machine-learned potential, ±0.004 eV)**

CO/N=C\c1cccc(C#N)c1:

conformer: shape | relative energy (eV)
1: C1-O2-N3-C4 -179°; N3-C4-C5-C6 179° | 0.000
2: C1-O2-N3-C4 -179°; N3-C4-C5-C6 1° | 0.007

COc1ccc([C@](N)(O)CS)cc1:

1: C1-O2-C3-C4 -1°; C5-C6-C7-N8 -51°; C6-C7-N8-H19 -172°; C6-C7-O9-H21 -82°; C6-C7-C10-S11 68° | 0.000
2: C1-O2-C3-C4 -1°; C5-C6-C7-N8 -38°; C6-C7-N8-H19 -176°; C6-C7-O9-H21 -168°; C6-C7-C10-S11 176° | 0.001
3: C1-O2-C3-C4 -179°; C5-C6-C7-N8 156°; C6-C7-N8-H19 179°; C6-C7-O9-H21 58°; C6-C7-C10-S11 -178° | 0.020
4: C1-O2-C3-C4 0°; C5-C6-C7-N8 126°; C6-C7-N8-H19 -67°; C6-C7-O9-H21 -166°; C6-C7-C10-S11 171° | 0.065
5: C1-O2-C3-C4 -180°; C5-C6-C7-N8 154°; C6-C7-N8-H19 -41°; C6-C7-O9-H21 161°; C6-C7-C10-S11 -67° | 0.067

O=C(Nc1cnnc2c1NCC2)[C@H]1CC[C@H]2CCC[C@@H]21:

1: O1-C2-N3-C4 0°; C2-N3-C4-C5 146°; O1-C2-C13-C14 -38°; hydrogen bond N10-H···O1 1.95 Å | 0.000
2: O1-C2-N3-C4 -6°; C2-N3-C4-C5 -143°; O1-C2-C13-C14 -33°; hydrogen bond N10-H···O1 1.96 Å | 0.000
3: O1-C2-N3-C4 0°; C2-N3-C4-C5 148°; O1-C2-C13-C14 -31°; hydrogen bond N10-H···O1 1.94 Å | 0.001
4: O1-C2-N3-C4 -3°; C2-N3-C4-C5 -145°; O1-C2-C13-C14 -51°; hydrogen bond N10-H···O1 1.94 Å | 0.002
5: O1-C2-N3-C4 -7°; C2-N3-C4-C5 -10°; O1-C2-C13-C14 -18° | 0.220

C=C[C@H](CC(C)=O)OC/C=C/C(F)(F)F:

1: C1-C2-C3-C4 -119°; C2-C3-C4-C5 -179°; C3-C4-C5-C6 122°; C2-C3-O8-C9 -65°; C3-O8-C9-C10 -80° | 0.000
2: C1-C2-C3-C4 -110°; C2-C3-C4-C5 74°; C3-C4-C5-C6 -163°; C2-C3-O8-C9 -70°; C3-O8-C9-C10 176° | 0.033
3: C1-C2-C3-C4 -122°; C2-C3-C4-C5 175°; C3-C4-C5-C6 139°; C2-C3-O8-C9 -81°; C3-O8-C9-C10 173° | 0.062
4: C1-C2-C3-C4 -112°; C2-C3-C4-C5 74°; C3-C4-C5-C6 -163°; C2-C3-O8-C9 -72°; C3-O8-C9-C10 -84° | 0.064
5: C1-C2-C3-C4 -114°; C2-C3-C4-C5 173°; C3-C4-C5-C6 158°; C2-C3-O8-C9 -124°; C3-O8-C9-C10 85° | 0.082

C=C[C@H](CC(C)=O)OC/C=C\C(F)(F)F:

1: C1-C2-C3-C4 -121°; C2-C3-C4-C5 171°; C3-C4-C5-C6 156°; C2-C3-O8-C9 -77°; C3-O8-C9-C10 -180° | 0.000
2: C1-C2-C3-C4 103°; C2-C3-C4-C5 66°; C3-C4-C5-C6 -170°; C2-C3-O8-C9 -76°; C3-O8-C9-C10 -180° | 0.029
3: C1-C2-C3-C4 104°; C2-C3-C4-C5 66°; C3-C4-C5-C6 -169°; C2-C3-O8-C9 -78°; C3-O8-C9-C10 -75° | 0.035
4: C1-C2-C3-C4 103°; C2-C3-C4-C5 66°; C3-C4-C5-C6 -171°; C2-C3-O8-C9 -78°; C3-O8-C9-C10 177° | 0.036
5: C1-C2-C3-C4 -124°; C2-C3-C4-C5 -66°; C3-C4-C5-C6 -100°; C2-C3-O8-C9 -76°; C3-O8-C9-C10 -82° | 0.047

CC(C)c1cccc(C#N)c1C=O:

1: C1-C2-C4-C5 -94°; C8-C11-C12-O13 169° | 0.000
2: C1-C2-C4-C5 119°; C8-C11-C12-O13 171° | 0.120
3: C1-C2-C4-C5 -108°; C8-C11-C12-O13 -27° | 0.193